Computed geometry and vibrations (gas phase, Å, at the energy minimum)

**O=C[C@@H](O)/C=C\F, C4H5FO2**

12
O=C[C@@H](O)/C=C\F
O -0.2033 -2.4441 0.8089
C 0.2020 -1.5509 0.1061
C -0.5995 -0.2814 -0.1025
O -1.7967 -0.3400 0.6204
C 0.2257 0.8987 0.3207
C 0.9181 1.6641 -0.5093
F 0.9296 1.4333 -1.8329
H 1.1704 -1.6091 -0.4131
H -0.7982 -0.2097 -1.1777
H -1.8150 -1.2124 1.0370
H 0.2535 1.1317 1.3751
H 1.5133 2.5199 -0.2327

Frequencies (harmonic, cm-1): 34, 110, 176, 264, 314, 395, 468, 520, 654, 780, 788, 843, 931, 1007, 1014, 1134, 1159, 1243, 1273, 1332, 1387, 1410, 1435, 1719, 1775, 2989, 3019, 3208, 3239, 3719
Zero-point energy: 229 kJ/mol
Entropy at 298.15 K (vibrations below 60 cm^-1 counted as 60): 353.9 J/(mol K)
Rotational constants (GHz): 5.258, 1.531, 1.352

**CC[C@@]12C[C@@H](C(=O)OC)CSCC[C@@H]1[C@H](P(C)C)[C@H](N)C2, C16H30NO2PS**

51
CC[C@@]12C[C@@H](C(=O)OC)CSCC[C@@H]1[C@H](P(C)C)[C@H](N)C2
C -1.8692 -1.7294 -0.4109
C -0.5647 -1.5972 0.3678
C -0.0303 -0.1888 0.7053
C 1.2349 -0.3600 1.5749
C 2.2989 -1.4055 1.1981
C 1.8907 -2.8380 1.4842
O 1.9952 -3.7634 0.7179
O 1.4362 -2.9828 2.7415
C 1.0481 -4.3183 3.0778
C 2.8733 -1.3070 -0.2092
S 3.7638 0.2375 -0.4965
C 2.5421 1.2079 -1.4029
C 1.2982 1.6820 -0.6594
C 0.1273 0.6803 -0.5944
C -1.2444 1.3949 -0.6837
P -1.4231 2.7570 -1.9277
C -3.2570 2.7484 -2.0625
C -1.0171 1.8015 -3.4441
C -1.5703 1.7915 0.7576
N -0.8076 2.9748 1.1603
C -1.0813 0.5845 1.5621
H -1.7725 -1.3629 -1.4325
H -2.6961 -1.2014 0.0645
H -2.1447 -2.7819 -0.4721
H 0.1988 -2.1406 -0.1910
H -0.6839 -2.1253 1.3194
H 1.7388 0.6021 1.6634
H 0.9010 -0.6182 2.5805
H 3.1250 -1.2252 1.8945
H 1.8862 -4.9997 2.9599
H 0.7273 -4.2776 4.1124
H 0.2335 -4.6452 2.4354
H 2.1044 -1.4141 -0.9736
H 3.5836 -2.1159 -0.3644
H 3.1163 2.0764 -1.7290
H 2.2665 0.6523 -2.3030
H 0.9473 2.5632 -1.2029
H 1.5598 2.0580 0.3267
H 0.2255 0.0111 -1.4565
H -1.9887 0.6490 -0.9676
H -3.5582 3.3941 -2.8870
H -3.6948 3.1496 -1.1489
H -3.6519 1.7453 -2.2344
H -1.5460 0.8465 -3.4735
H -1.2950 2.3867 -4.3202
H 0.0552 1.6141 -3.4914
H -2.6521 1.9288 0.8770
H -0.9989 3.7565 0.5445
H -1.0726 3.2539 2.0960
H -1.9134 -0.0747 1.8161
H -0.6440 0.9252 2.5014

Frequencies (harmonic, cm-1): 29, 46, 55, 79, 86, 94, 98, 136, 142, 160, 165, 174, 178, 195, 204, 215, 218, 224, 236, 265, 271, 273, 289, 292, 313, 330, 331, 354, 375, 388, 419, 438, 459, 476, 479, 544, 631, 646, 663, 688, 728, 730, 749, 757, 782, 782, 800, 824, 830, 839, 858, 863, 880, 896, 908, 928, 941, 959, 963, 966, 981, 1002, 1021, 1034, 1048, 1064, 1069, 1102, 1111, 1127, 1146, 1156, 1162, 1173, 1185, 1196, 1215, 1220, 1234, 1243, 1262, 1270, 1274, 1288, 1295, 1307, 1315, 1324, 1326, 1329, 1330, 1352, 1366, 1377, 1386, 1388, 1396, 1400, 1403, 1414, 1460, 1466, 1468, 1472, 1474, 1477, 1480, 1480, 1486, 1495, 1503, 1508, 1509, 1513, 1520, 1651, 1780, 2975, 3007, 3016, 3019, 3020, 3021, 3023, 3031, 3034, 3043, 3060, 3061, 3070, 3071, 3081, 3084, 3088, 3103, 3106, 3107, 3108, 3112, 3121, 3122, 3124, 3125, 3142, 3176, 3485, 3577
Zero-point energy: 1177 kJ/mol
Entropy at 298.15 K (vibrations below 60 cm^-1 counted as 60): 668.0 J/(mol K)
Rotational constants (GHz): 0.409, 0.177, 0.150